Vibrations (calculated, isolated molecules, harmonic)

Nc1cncc(CO)c1C(=O)O, C7H8N2O3

Vibrational wavenumbers, cm⁻¹: 60, 84, 137, 186, 228, 250, 306, 324, 384, 414, 420, 488, 521, 527, 559, 579, 588, 614, 660, 711, 745, 808, 828, 892, 939, 973, 1020, 1079, 1095, 1138, 1195, 1212, 1224, 1281, 1317, 1357, 1383, 1391, 1441, 1469, 1510, 1517, 1606, 1630, 1663, 1781, 3036, 3108, 3144, 3184, 3594, 3708, 3760, 3790
Zero-point energy: 406 kJ/mol
Entropy at 298.15 K (vibrations below 60 cm^-1 counted as 60): 419.9 J/(mol K)
Rotational constants (GHz): 1.166, 1.028, 0.576

Nc1cncc(Cl)c1S(N)(=O)=O, C5H6ClN3O2S

Vibrational wavenumbers, cm⁻¹: 68, 79, 183, 191, 204, 260, 286, 307, 343, 356, 384, 435, 476, 478, 509, 543, 565, 574, 581, 588, 656, 745, 757, 877, 890, 926, 936, 1068, 1092, 1129, 1182, 1203, 1245, 1272, 1371, 1415, 1466, 1478, 1580, 1591, 1610, 1650, 3151, 3208, 3531, 3577, 3652, 3712
Zero-point energy: 325 kJ/mol
Entropy at 298.15 K (vibrations below 60 cm^-1 counted as 60): 430.7 J/(mol K)
Rotational constants (GHz): 0.969, 0.807, 0.484

Nc1cncnc1[C@@H](O)[C@@H]1SCC[C@H]2Cc3ccccc3C[C@@H]21, C18H21N3OS

Vibrational wavenumbers, cm⁻¹: 16, 41, 59, 82, 93, 125, 146, 160, 208, 210, 245, 254, 257, 279, 297, 321, 336, 363, 381, 386, 404, 414, 430, 471, 485, 496, 526, 532, 542, 588, 604, 609, 615, 644, 658, 684, 731, 732, 748, 758, 772, 782, 805, 826, 860, 873, 892, 910, 912, 918, 935, 967, 970, 987, 996, 1009, 1054, 1065, 1072, 1079, 1089, 1105, 1113, 1133, 1144, 1159, 1173, 1176, 1190, 1199, 1217, 1224, 1230, 1243, 1246, 1256, 1272, 1282, 1299, 1302, 1310, 1319, 1331, 1348, 1359, 1362, 1364, 1372, 1389, 1404, 1416, 1428, 1447, 1477, 1482, 1486, 1493, 1494, 1504, 1531, 1609, 1623, 1630, 1656, 1658, 2999, 3008, 3016, 3028, 3035, 3050, 3055, 3065, 3070, 3075, 3092, 3108, 3144, 3166, 3169, 3188, 3201, 3204, 3526, 3640, 3705
Zero-point energy: 967 kJ/mol
Entropy at 298.15 K (vibrations below 60 cm^-1 counted as 60): 581.2 J/(mol K)
Rotational constants (GHz): 0.335, 0.259, 0.167

Nc1cncnc1OC(=O)c1ncc2nnncc2n1, C10H6N8O2

Vibrational wavenumbers, cm⁻¹: 28, 32, 47, 74, 105, 147, 170, 174, 219, 257, 287, 325, 340, 370, 388, 432, 457, 466, 477, 525, 536, 572, 582, 602, 624, 655, 658, 687, 721, 780, 796, 808, 836, 847, 856, 918, 922, 956, 959, 967, 987, 989, 1092, 1119, 1156, 1164, 1243, 1250, 1271, 1282, 1314, 1321, 1335, 1363, 1381, 1433, 1442, 1452, 1506, 1584, 1613, 1617, 1637, 1640, 1670, 1851, 3166, 3188, 3192, 3208, 3575, 3684
Zero-point energy: 457 kJ/mol
Entropy at 298.15 K (vibrations below 60 cm^-1 counted as 60): 519.8 J/(mol K)
Rotational constants (GHz): 0.707, 0.227, 0.199